# Proton affinities, computed (gas phase, 298.15 K, machine-learned potential, ±2 kJ/mol)

## CSCOc1cccc(N(C)C)c1

ion formed: atom; proton affinity (kJ/mol)
CSCOc1cccc([NH+](C)C)c1: N; 954.1
C[SH+]COc1cccc(N(C)C)c1: S; 860.6
CSC[OH+]c1cccc(N(C)C)c1: O; 834.3

## CN(C)CSCC(C)(C)C

C[NH+](C)CSCC(C)(C)C: N; 955.5

## FC(F)(F)c1ccc(C2CCN2)cc1

FC(F)(F)c1ccc(C2CC[NH2+]2)cc1: N; 932.1

## CN=C([SiH3])CCCl

C[NH+]=C([SiH3])CCCl: N; 946.4

## CC(=O)Nc1ccc2ccc(CN)nc2c1

CC(=O)Nc1ccc2ccc(CN)[nH+]c2c1: N; 1018.2
CC(=O)Nc1ccc2ccc(C[NH3+])nc2c1: N; 978.5
CC(=[OH+])Nc1ccc2ccc(CN)nc2c1: O; 901.3

## CC1CCCC(C(N)=O)N1

CC1CCCC(C(N)=O)[NH2+]1: N; 960.9
CC1CCCC(C(N)=[OH+])N1: O; 914.4